Effects of one substituent (computed, isolated molecules, 298.15 K, machine-learned potential, ±0.02 eV):

Bond dissociation enthalpy

substituent      molecule                             product                                       bond dissociation enthalpy (eV)
vinyl            C=CCNS(=O)(=O)c1cccc(SC)c1           C=C[CH]NS(=O)(=O)c1cccc(SC)c1 + [H]           3.508
formyl           CSc1cccc(S(=O)(=O)NCC=O)c1           CSc1cccc(S(=O)(=O)N[CH]C=O)c1 + [H]           3.510
acetyl           CSc1cccc(S(=O)(=O)NCC(C)=O)c1        CSc1cccc(S(=O)(=O)N[CH]C(C)=O)c1 + [H]        3.611
ethynyl          C#CCNS(=O)(=O)c1cccc(SC)c1           C#C[CH]NS(=O)(=O)c1cccc(SC)c1 + [H]           3.665
carboxy          CSc1cccc(S(=O)(=O)NCC(=O)O)c1        CSc1cccc(S(=O)(=O)N[CH]C(=O)O)c1 + [H]        3.729
methoxycarbonyl  COC(=O)CNS(=O)(=O)c1cccc(SC)c1       COC(=O)[CH]NS(=O)(=O)c1cccc(SC)c1 + [H]       3.758
cyano            CSc1cccc(S(=O)(=O)NCC#N)c1           CSc1cccc(S(=O)(=O)N[CH]C#N)c1 + [H]           3.763
carbamoyl        CSc1cccc(S(=O)(=O)NCC(N)=O)c1        CSc1cccc(S(=O)(=O)N[CH]C(N)=O)c1 + [H]        3.773
nitro            CSc1cccc(S(=O)(=O)NC[N+](=O)[O-])c1  CSc1cccc(S(=O)(=O)N[CH][N+](=O)[O-])c1 + [H]  3.941
dimethylamino    CSc1cccc(S(=O)(=O)NCN(C)C)c1         CSc1cccc(S(=O)(=O)N[CH]N(C)C)c1 + [H]         3.959
mercapto         CSc1cccc(S(=O)(=O)NCS)c1             CSc1cccc(S(=O)(=O)N[CH]S)c1 + [H]             3.983
methylthio       CSCNS(=O)(=O)c1cccc(SC)c1            CS[CH]NS(=O)(=O)c1cccc(SC)c1 + [H]            4.001
amino            CSc1cccc(S(=O)(=O)NCN)c1             CSc1cccc(S(=O)(=O)N[CH]N)c1 + [H]             4.027
aminomethyl      CSc1cccc(S(=O)(=O)NCCN)c1            CSc1cccc(S(=O)(=O)N[CH]CN)c1 + [H]            4.037
methylsulfonyl   CSc1cccc(S(=O)(=O)NCS(C)(=O)=O)c1    CSc1cccc(S(=O)(=O)N[CH]S(C)(=O)=O)c1 + [H]    4.068
cyclopropyl      CSc1cccc(S(=O)(=O)NCC2CC2)c1         CSc1cccc(S(=O)(=O)N[CH]C2CC2)c1 + [H]         4.081
methyl           CCNS(=O)(=O)c1cccc(SC)c1             C[CH]NS(=O)(=O)c1cccc(SC)c1 + [H]             4.093
methoxy          COCNS(=O)(=O)c1cccc(SC)c1            CO[CH]NS(=O)(=O)c1cccc(SC)c1 + [H]            4.095
acetamido        CSc1cccc(S(=O)(=O)NCNC(C)=O)c1       CSc1cccc(S(=O)(=O)N[CH]NC(C)=O)c1 + [H]       4.103
isopropyl        CSc1cccc(S(=O)(=O)NCC(C)C)c1         CSc1cccc(S(=O)(=O)N[CH]C(C)C)c1 + [H]         4.121
ethyl            CCCNS(=O)(=O)c1cccc(SC)c1            CC[CH]NS(=O)(=O)c1cccc(SC)c1 + [H]            4.122
trifluoromethyl  CSc1cccc(S(=O)(=O)NCC(F)(F)F)c1      CSc1cccc(S(=O)(=O)N[CH]C(F)(F)F)c1 + [H]      4.131
tert-butyl       CSc1cccc(S(=O)(=O)NCC(C)(C)C)c1      CSc1cccc(S(=O)(=O)N[CH]C(C)(C)C)c1 + [H]      4.134
hydroxy          CSc1cccc(S(=O)(=O)NCO)c1             CSc1cccc(S(=O)(=O)N[CH]O)c1 + [H]             4.142
H                CNS(=O)(=O)c1cccc(SC)c1              [CH2]NS(=O)(=O)c1cccc(SC)c1 + [H]             4.154
hydroxymethyl    CSc1cccc(S(=O)(=O)NCCO)c1            CSc1cccc(S(=O)(=O)N[CH]CO)c1 + [H]            4.159
chloro           CSc1cccc(S(=O)(=O)NCCl)c1            CSc1cccc(S(=O)(=O)N[CH]Cl)c1 + [H]            4.159
bromo            CSc1cccc(S(=O)(=O)NCBr)c1            CSc1cccc(S(=O)(=O)N[CH]Br)c1 + [H]            4.216
acetoxy          CSc1cccc(S(=O)(=O)NCOC(C)=O)c1       CSc1cccc(S(=O)(=O)N[CH]OC(C)=O)c1 + [H]       4.335
fluoro           CSc1cccc(S(=O)(=O)NCF)c1             CSc1cccc(S(=O)(=O)N[CH]F)c1 + [H]             4.337

substituent     molecule                product                          bond dissociation enthalpy (eV)
H               CCCc1ccc(OC)cc1         CC[CH]c1ccc(OC)cc1 + [H]         3.803
methylsulfinyl  COc1ccc(CCCS(C)=O)cc1   COc1ccc([CH]CCS(C)=O)cc1 + [H]   3.833
bromo           COc1ccc(CCCBr)cc1       COc1ccc([CH]CCBr)cc1 + [H]       3.834
chloro          COc1ccc(CCCCl)cc1       COc1ccc([CH]CCCl)cc1 + [H]       3.834
carboxy         COc1ccc(CCCC(=O)O)cc1   COc1ccc([CH]CCC(=O)O)cc1 + [H]   3.838
carbamoyl       COc1ccc(CCCC(N)=O)cc1   COc1ccc([CH]CCC(N)=O)cc1 + [H]   3.839
2-thienyl       COc1ccc(CCCc2cccs2)cc1  COc1ccc([CH]CCc2cccs2)cc1 + [H]  3.847

Deprotonation enthalpy

substituent      molecule               product                    deprotonation enthalpy (eV)
carbamoyl        NCOC(=O)C(N)C(N)=O     [NH-]C(C(N)=O)C(=O)OCN     16.011
cyano            N#CC(N)C(=O)OCN        N#CC([NH-])C(=O)OCN        16.047
trifluoromethyl  NCOC(=O)C(N)C(F)(F)F   [NH-]C(C(=O)OCN)C(F)(F)F   16.215
methoxy          COC(N)C(=O)OCN         COC([NH-])C(=O)OCN         16.260
formyl           NCOC(=O)C(N)C=O        [NH-]C(C=O)C(=O)OCN        16.262
acetamido        CC(=O)NC(N)C(=O)OCN    CC(=O)NC([NH-])C(=O)OCN    16.268
ethynyl          C#CC(N)C(=O)OCN        C#CC([NH-])C(=O)OCN        16.271
hydroxy          NCOC(=O)C(N)O          [NH-]C(O)C(=O)OCN          16.282
hydroxymethyl    NCOC(=O)C(N)CO         [NH-]C(CO)C(=O)OCN         16.298
acetyl           CC(=O)C(N)C(=O)OCN     CC(=O)C([NH-])C(=O)OCN     16.310
amino            NCOC(=O)C(N)N          [NH-]C(N)C(=O)OCN          16.387
cyclopropyl      NCOC(=O)C(N)C1CC1      [NH-]C(C(=O)OCN)C1CC1      16.470
methoxycarbonyl  COC(=O)C(N)C(=O)OCN    COC(=O)C([NH-])C(=O)OCN    16.530
benzyl           NCOC(=O)C(N)Cc1ccccc1  [NH-]C(Cc1ccccc1)C(=O)OCN  16.534
aminomethyl      NCOC(=O)C(N)CN         [NH-]C(CN)C(=O)OCN         16.538
H                NCOC(=O)CN             [NH-]CC(=O)OCN             16.548
phenyl           NCOC(=O)C(N)c1ccccc1   [NH-]C(C(=O)OCN)c1ccccc1   16.565
dimethylamino    CN(C)C(N)C(=O)OCN      CN(C)C([NH-])C(=O)OCN      16.593
tert-butyl       CC(C)(C)C(N)C(=O)OCN   CC(C)(C)C([NH-])C(=O)OCN   16.608
isopropyl        CC(C)C(N)C(=O)OCN      CC(C)C([NH-])C(=O)OCN      16.624
vinyl            C=CC(N)C(=O)OCN        C=CC([NH-])C(=O)OCN        16.627
methyl           CC(N)C(=O)OCN          CC([NH-])C(=O)OCN          16.775
ethyl            CCC(N)C(=O)OCN         CCC([NH-])C(=O)OCN         16.778